Conformers of C1CN[C@@H]2CN[C@H]3CC[C@]32C1, calculated (gas phase, atoms numbered as in the SMILES, hydrogens last, ±0.1 kcal/mol)

conformer  shape                                                       energy above the lowest (kcal/mol)
1          C5 on C4 equatorial; C9 on C10 equatorial; C7 on C10 axial  0.00
2          differs in other angles                                     4.13
3          differs in other angles                                     5.22